# Reaction thermochemistry, calculated (gas phase, 298.15 K, ±4 kJ/mol)

{"reaction": "N#Cc1cccc2cc(-c3ccccc3)[nH]c12 + O[N+](=O)[O-] ⇌ N#Cc1c([N+](=O)[O-])ccc2cc(-c3ccccc3)[nH]c12 + O", "type": "nitration of the aromatic ring with nitric acid", "delta_h_kj_per_mol": -109, "gibbs_energy_of_reaction_kj_per_mol": -102}
{"reaction": "N#Cc1cccc2cc(Br)[nH]c12 + O ⇌ NC(=O)c1cccc2cc(Br)[nH]c12", "type": "addition of water to the C≡N bond", "delta_h_kj_per_mol": -89, "gibbs_energy_of_reaction_kj_per_mol": -41}
{"reaction": "N#Cc1cccc2cc(C(=O)O)[nH]c12 + O[N+](=O)[O-] ⇌ N#Cc1cccc2c([N+](=O)[O-])c(C(=O)O)[nH]c12 + O", "type": "nitration of the aromatic ring with nitric acid", "delta_h_kj_per_mol": -110, "gibbs_energy_of_reaction_kj_per_mol": -101}